**Isomers, calculated (isolated molecules, 298.15 K)**

C3H2FN3 (±0.014 eV)

| isomer | relative enthalpy (eV) |
| --- | --- |
| Fc1ncncn1 | 0.000 |
| Fc1cnncn1 | 1.266 |
| Fc1nccnn1 | 1.267 |
| Fc1ccnnn1 | 2.007 |
| Fc1cnnnc1 | 2.255 |

C15H18FN3O2S (±0.04 eV)

| isomer | relative enthalpy (eV) |
| --- | --- |
| CS[C@]1(C(=O)Oc2ccc(F)cn2)CCC[C@H](NCC#N)C1 | 0.000 |
| N#C[C@]1(CSc2ccccc2N)CCCC[C@](F)([N+](=O)[O-])C1 | 2.307 |

C5H9N3O (±0.018 eV)

| isomer | relative enthalpy (eV) |
| --- | --- |
| NCn1nccc1CO | 0.000 |
| C[C@H](NO)c1cnc[nH]1 | 0.757 |
| COc1c[nH]cc1NN | 1.306 |
| CN[C@H](C)c1conn1 | 1.340 |

C16H19ClN4O (±0.04 eV)

| isomer | relative enthalpy (eV) |
| --- | --- |
| CC(=O)Nc1ccccc1/C=N/[C@H]1CC[C@@H](C#N)[C@H](Cl)NC1 | 0.000 |
| C[C@H](CCl)c1c(N(C)C)ccnc1C(=O)Nc1cccnc1 | 0.119 |

C11H14N2O3S (±0.012 eV)

| isomer | relative enthalpy (eV) |
| --- | --- |
| O=C(O)[C@]1(/N=C/c2cnoc2)CCCCCS1 | 0.000 |
| O=C(O)[C@]1(/N=C\c2cnoc2)CCCCCS1 | 0.253 |

C13H14O (±0.01 eV)

| isomer | relative enthalpy (eV) |
| --- | --- |
| C=C/C=C(\C)C(=O)c1ccc(C)cc1 | 0.000 |
| C=C/C=C(/C)C(=O)c1ccc(C)cc1 | 0.052 |

C12H12N2 (±0.01 eV)

| isomer | relative enthalpy (eV) |
| --- | --- |
| N#Cc1ccc([C@H]2C[C@@H]2/C=C\N)cc1 | 0.000 |
| N#Cc1ccc([C@H]2C[C@H]2/C=C\N)cc1 | 0.063 |
| N#Cc1ccc([C@H]2C[C@@H]2/C=C/N)cc1 | 0.063 |
| N#Cc1ccc([C@H]2C[C@H]2/C=C/N)cc1 | 0.097 |

C8H12N2O4 (±0.03 eV)

| isomer | relative enthalpy (eV) |
| --- | --- |
| CC(=O)N[C@H]1C(=O)OC[C@@H]1NC(C)=O | 0.000 |
| C=C[C@H](OC(=O)CNC(C)=O)C(N)=O | 0.673 |